Geometry of C=C[C@H](OC(=O)CC1CC1)S(C)(=O)=O, C9H14O4S, calculated (gas phase, Å, at the energy minimum):

28
C=C[C@H](OC(=O)CC1CC1)S(C)(=O)=O C9H14O4S
C 3.211 0.862 0.091
C 2.330 1.695 0.638
C 0.946 1.302 1.029
O 0.662 -0.038 0.691
C -0.022 -0.764 1.632
O -0.202 -0.383 2.752
C -0.513 -2.054 1.041
C -1.682 -1.801 0.118
C -1.433 -1.525 -1.334
C -2.032 -2.839 -0.907
S -0.299 2.332 0.207
C -0.011 2.048 -1.510
O 0.026 3.693 0.519
O -1.583 1.791 0.537
H 2.962 -0.171 -0.103
H 4.205 1.202 -0.160
H 2.578 2.729 0.835
H 0.753 1.482 2.089
H 0.297 -2.526 0.483
H -0.801 -2.701 1.868
H -2.507 -1.267 0.570
H -2.075 -0.811 -1.827
H -0.407 -1.533 -1.671
H -3.075 -3.015 -1.115
H -1.402 -3.715 -0.962
H 0.964 2.439 -1.783
H -0.803 2.586 -2.026
H -0.087 0.982 -1.701

Rotational constants (GHz): 0.882, 0.456, 0.406